## Computed reaction enthalpies from bond strengths (gas phase, 298.15 K, bond dissociation enthalpies in kJ/mol, ±1.9 kJ/mol)

CCOC(=O)OC + hydrogen sulfide, S -> CCOC(=O)OCS + hydrogen, [H][H]
Broken: C-H in CCOC(=O)OC 417, S-H in hydrogen sulfide, S 380
Formed: C-S in CCOC(=O)OCS 313, H-H in hydrogen, [H][H] 435
ΔH = 797 - 748 = 49 kJ/mol